Calculated reaction enthalpies from bond strengths (isolated molecules, 298.15 K, bond dissociation enthalpies in kJ/mol, ±2 kJ/mol)

C[Si](C)(C)C1NC(=O)C1[SiH3] + Cl -> C[Si](C)(CCl)C1NC(=O)C1[SiH3] + [H][H]: ΔH 78.2 kJ/mol
  broken: C-H in C[Si](C)(C)C1NC(=O)C1[SiH3] 422.7, Cl-H in Cl 431.1
  formed: C-Cl in C[Si](C)(CCl)C1NC(=O)C1[SiH3] 340.2, H-H in [H][H] 435.4